Bond dissociation enthalpies (computed, gas phase, 298.15 K, some bonds left out, machine-learned potential, ±3 kJ/mol)

CC(=O)Oc1ccc2ccc(O)cc2n1

bond: radicals formed; bond dissociation enthalpy (kJ/mol)
C-O: acetyl radical, C[C]=O + [O]c1ccc2ccc(O)cc2n1; 336
C-O: CC([O])=O + Oc1ccc2cc[c]nc2c1; 409
C-O: CC(=O)Oc1ccc2cc[c]cc2n1 + hydroxyl radical, [OH]; 470
C-H: [CH2]C(=O)Oc1ccc2ccc(O)cc2n1 + hydrogen atom, [H]; 412
C-H: CC(=O)Oc1[c]cc2ccc(O)cc2n1 + hydrogen atom, [H]; 479
C-H: CC(=O)Oc1c[c]c2ccc(O)cc2n1 + hydrogen atom, [H]; 473
C-H: CC(=O)Oc1ccc2[c]cc(O)cc2n1 + hydrogen atom, [H]; 474
C-H: CC(=O)Oc1ccc2c[c]c(O)cc2n1 + hydrogen atom, [H]; 479
O-H: CC(=O)Oc1ccc2ccc([O])cc2n1 + hydrogen atom, [H]; 369
C-H: CC(=O)Oc1ccc2ccc(O)[c]c2n1 + hydrogen atom, [H]; 485

CC(=O)Oc1ccc2ccc(S)nc2c1

C-C: methyl radical, [CH3] + O=[C]Oc1ccc2ccc(S)nc2c1; 390
C-O: acetyl radical, C[C]=O + [O]c1ccc2ccc(S)nc2c1; 318
C-O: CC([O])=O + Sc1ccc2cc[c]cc2n1; 419
C-S: CC(=O)Oc1ccc2cc[c]nc2c1 + sulfanyl radical, [SH]; 355
C-H: [CH2]C(=O)Oc1ccc2ccc(S)nc2c1 + hydrogen atom, [H]; 412
C-H: CC(=O)Oc1[c]cc2ccc(S)nc2c1 + hydrogen atom, [H]; 478
C-H: CC(=O)Oc1c[c]c2ccc(S)nc2c1 + hydrogen atom, [H]; 474
C-H: CC(=O)Oc1ccc2[c]cc(S)nc2c1 + hydrogen atom, [H]; 472
C-H: CC(=O)Oc1ccc2c[c]c(S)nc2c1 + hydrogen atom, [H]; 476
S-H: CC(=O)Oc1ccc2ccc([S])nc2c1 + hydrogen atom, [H]; 364
C-H: CC(=O)Oc1[c]c2nc(S)ccc2cc1 + hydrogen atom, [H]; 490